Calculated vibrations (gas phase, harmonic):

OB(O)c1cncn1/C=C/c1ncsn1, C7H7BN4O2S:

Frequencies (harmonic, cm-1): 20, 41, 58, 85, 109, 159, 163, 209, 266, 294, 352, 368, 408, 507, 509, 519, 565, 600, 636, 651, 658, 700, 728, 740, 835, 848, 851, 855, 869, 877, 878, 927, 968, 979, 1002, 1034, 1140, 1160, 1220, 1260, 1268, 1282, 1333, 1343, 1365, 1378, 1415, 1430, 1453, 1492, 1522, 1584, 1720, 3202, 3231, 3232, 3251, 3260, 3850, 3888
Zero-point energy: 96.6 kcal/mol
Entropy at 298.15 K (vibrations below 60 cm^-1 counted as 60): 484.3 J/(mol K)
Rotational constants (GHz): 1.138, 0.258, 0.213

OB(O)c1cncn1/C=C\c1ncsn1, C7H7BN4O2S:

Frequencies (harmonic, cm-1): 14, 24, 38, 77, 118, 162, 173, 201, 256, 279, 352, 429, 487, 494, 526, 545, 568, 597, 626, 654, 660, 687, 698, 736, 795, 821, 856, 856, 870, 881, 883, 930, 975, 994, 1004, 1036, 1121, 1153, 1209, 1222, 1254, 1278, 1305, 1327, 1393, 1399, 1412, 1430, 1474, 1496, 1515, 1586, 1709, 3205, 3227, 3228, 3234, 3277, 3852, 3891
Zero-point energy: 96.5 kcal/mol
Entropy at 298.15 K (vibrations below 60 cm^-1 counted as 60): 481.5 J/(mol K)
Rotational constants (GHz): 1.147, 0.292, 0.260

CS[C@@H](Sc1cnsc1)c1nncnc1NCc1oncc1C#N, C13H11N7OS3:

Frequencies (harmonic, cm-1): 14, 22, 28, 42, 51, 67, 69, 73, 96, 113, 126, 146, 152, 163, 169, 206, 223, 242, 265, 276, 285, 289, 333, 380, 398, 454, 489, 494, 506, 528, 531, 593, 600, 606, 630, 633, 660, 673, 680, 732, 738, 751, 775, 792, 810, 835, 867, 880, 902, 903, 907, 934, 939, 947, 980, 984, 996, 1018, 1067, 1125, 1128, 1165, 1181, 1188, 1202, 1221, 1241, 1245, 1271, 1310, 1338, 1356, 1361, 1370, 1385, 1394, 1429, 1440, 1461, 1471, 1492, 1516, 1528, 1548, 1582, 1629, 1660, 2300, 3051, 3059, 3085, 3116, 3147, 3157, 3199, 3203, 3226, 3260, 3608
Zero-point energy: 151.1 kcal/mol
Entropy at 298.15 K (vibrations below 60 cm^-1 counted as 60): 670.5 J/(mol K)
Rotational constants (GHz): 0.275, 0.142, 0.120

O=S(=O)(Nc1ccccc1F)[C@@H]1CCC[C@@H]2CCCC[C@@H]2O1, C16H22FNO3S:

Frequencies (harmonic, cm-1): 16, 33, 51, 61, 80, 116, 133, 150, 173, 177, 197, 230, 235, 271, 279, 311, 320, 343, 346, 364, 390, 412, 452, 460, 470, 500, 516, 527, 556, 568, 582, 613, 627, 658, 679, 733, 765, 768, 785, 804, 816, 834, 849, 864, 873, 878, 912, 923, 927, 937, 961, 983, 996, 998, 1010, 1040, 1054, 1055, 1079, 1099, 1101, 1117, 1132, 1158, 1163, 1172, 1187, 1194, 1198, 1211, 1244, 1251, 1267, 1281, 1285, 1290, 1308, 1318, 1320, 1332, 1344, 1351, 1368, 1377, 1388, 1390, 1390, 1395, 1400, 1402, 1415, 1422, 1455, 1481, 1484, 1490, 1495, 1498, 1502, 1506, 1513, 1544, 1642, 1664, 2975, 2998, 3015, 3018, 3030, 3030, 3036, 3043, 3047, 3059, 3064, 3073, 3080, 3087, 3091, 3102, 3112, 3196, 3208, 3219, 3225, 3563
Zero-point energy: 232.4 kcal/mol
Entropy at 298.15 K (vibrations below 60 cm^-1 counted as 60): 592.9 J/(mol K)
Rotational constants (GHz): 0.359, 0.231, 0.189

O=S(=O)(Nc1ccccc1F)[C@@H]1CCC[C@@H]2CCCC[C@H]2O1, C16H22FNO3S:

Frequencies (harmonic, cm-1): 11, 31, 36, 60, 88, 112, 127, 137, 174, 202, 214, 252, 256, 266, 286, 304, 315, 329, 358, 370, 395, 408, 437, 459, 464, 499, 512, 537, 538, 557, 567, 587, 603, 636, 661, 730, 756, 768, 793, 817, 820, 838, 853, 873, 875, 882, 908, 914, 935, 950, 961, 978, 990, 997, 1012, 1048, 1053, 1072, 1075, 1095, 1114, 1119, 1130, 1142, 1151, 1167, 1171, 1188, 1205, 1211, 1232, 1260, 1262, 1286, 1287, 1303, 1310, 1317, 1321, 1328, 1342, 1352, 1363, 1367, 1372, 1384, 1386, 1390, 1395, 1399, 1403, 1419, 1457, 1484, 1491, 1492, 1495, 1500, 1503, 1505, 1509, 1544, 1644, 1662, 2997, 3013, 3019, 3020, 3025, 3027, 3036, 3039, 3054, 3056, 3060, 3070, 3081, 3086, 3095, 3104, 3116, 3195, 3208, 3219, 3230, 3555
Zero-point energy: 232.2 kcal/mol
Entropy at 298.15 K (vibrations below 60 cm^-1 counted as 60): 592.4 J/(mol K)
Rotational constants (GHz): 0.470, 0.184, 0.162

O=S(=O)(Nc1ccccc1F)[C@@H]1CCC[C@H]2CCCC[C@@H]2O1, C16H22FNO3S:

Frequencies (harmonic, cm-1): 15, 27, 41, 58, 91, 104, 125, 135, 164, 209, 223, 246, 249, 264, 279, 303, 310, 325, 360, 370, 395, 408, 440, 460, 463, 492, 512, 513, 536, 550, 566, 574, 599, 625, 659, 732, 762, 767, 788, 816, 824, 843, 860, 863, 875, 894, 909, 925, 942, 953, 961, 978, 990, 996, 1033, 1052, 1068, 1072, 1083, 1104, 1118, 1120, 1131, 1146, 1156, 1171, 1178, 1189, 1210, 1215, 1231, 1252, 1268, 1282, 1287, 1290, 1310, 1316, 1318, 1326, 1341, 1343, 1365, 1373, 1378, 1385, 1388, 1389, 1396, 1403, 1415, 1426, 1456, 1488, 1489, 1494, 1497, 1500, 1503, 1504, 1510, 1543, 1644, 1662, 2970, 2995, 3008, 3015, 3022, 3026, 3027, 3036, 3040, 3061, 3062, 3070, 3081, 3085, 3085, 3094, 3113, 3197, 3209, 3219, 3229, 3554
Zero-point energy: 232.1 kcal/mol
Entropy at 298.15 K (vibrations below 60 cm^-1 counted as 60): 594.2 J/(mol K)
Rotational constants (GHz): 0.421, 0.184, 0.169